Calculated positions (Å), relaxed molecules. Atoms in no particular order

atom x y z
O1 3.926 0.628 1.017
O2 1.201 1.208 1.328
C3 -1.731 -2.070 -0.655
H4 -0.843 -2.090 -1.284
C5 1.190 0.712 0.226
O6 2.231 0.652 -0.600
H7 -4.040 -0.659 -1.069
H8 3.143 2.324 0.162
C9 3.406 1.293 -0.071
H10 -3.476 0.922 -0.295
H11 4.127 1.238 -0.878
H12 -2.550 -2.553 -1.185
H13 3.332 0.799 1.756
H14 -0.798 -0.368 1.407
C15 -1.046 0.111 0.459
C16 -3.262 -0.102 -0.567
H17 -1.366 1.132 0.657
O18 0.146 0.138 -0.355
C19 -2.084 -0.661 -0.290
H20 -1.507 -2.653 0.241

SMILES: C=C(C)COC(=O)OCO

atom x y z
O1 -0.273 -1.118 0.159
H2 -0.385 1.293 -0.671
H3 -1.941 2.390 0.776
O4 1.331 0.571 0.250
F5 -0.099 -3.324 -2.589
H6 1.119 2.198 -0.905
F7 -1.145 -3.662 -0.700
H8 1.122 -2.553 -0.384
C9 0.383 -1.879 -0.828
H10 0.878 -1.243 -1.563
H11 0.006 0.052 1.746
C12 -0.668 -2.700 -1.525
C13 0.148 2.560 0.965
H14 -1.340 3.490 2.134
C15 0.514 1.664 -0.175
C16 -1.109 2.827 1.313
H17 1.374 -1.060 1.390
C18 0.620 -0.395 0.965
H19 0.974 2.992 1.519
H20 -1.510 -2.105 -1.876

SMILES: C=CCOCOCC(F)F

atom x y z
H1 1.610 0.890 2.002
O2 -0.163 1.879 2.436
C3 -0.148 -1.684 0.655
H4 0.894 -1.208 3.042
F5 1.784 1.292 -2.895
O6 -0.006 -1.517 -1.760
C7 1.393 0.013 -2.825
C8 0.824 0.906 2.764
C9 -0.551 -0.766 1.534
F10 0.998 -0.355 -4.043
H11 -0.922 1.818 -0.346
C12 0.291 -0.139 -1.791
C13 -0.904 0.699 -2.132
H14 -1.423 -0.166 1.296
H15 1.282 1.132 3.730
C16 -0.833 -1.895 -0.657
H17 0.715 0.197 -0.839
H18 0.736 -2.282 0.850
C19 -1.386 1.624 -1.306
H20 -1.772 -1.337 -0.681
F21 2.464 -0.715 -2.509
H22 -2.256 2.209 -1.567
H23 0.236 2.748 2.496
H24 -0.578 -0.439 3.641
H25 -1.378 0.491 -3.084
C26 0.142 -0.449 2.820
H27 -1.047 -2.947 -0.831

SMILES: C=C[C@@H](OC/C=C/CCO)C(F)(F)F

atom x y z
H1 0.438 -1.446 3.360
H2 -2.696 -1.736 -1.989
C3 -1.370 -0.394 -0.797
H4 1.692 -0.024 -0.555
H5 -2.108 -0.251 -2.876
H6 2.118 -1.683 -1.101
C7 0.383 -0.418 3.052
C8 0.709 0.752 3.653
C9 -0.547 -1.289 -1.709
O10 -0.107 -0.198 1.803
C11 -1.071 1.052 -0.711
H12 0.521 2.840 2.830
C13 1.999 -0.643 -1.397
H14 -0.409 2.770 0.265
C15 -1.962 -0.948 -2.061
S16 0.746 -0.558 -2.680
H17 -1.653 -0.870 0.129
H18 2.924 -0.268 -1.830
C19 -0.543 1.699 0.343
C20 -0.097 1.154 1.601
H21 -1.303 1.645 -1.587
C22 0.399 1.777 2.711
H23 -0.313 -2.292 -1.376
O24 1.134 -1.542 -3.718
H25 1.116 0.867 4.641

SMILES: C[S@@](=O)[C@@H]1C[C@@H]1/C=C\c1ccco1

atom x y z
H1 -0.510 0.115 -2.412
H2 1.829 0.184 2.232
C3 0.839 -0.549 -0.894
H4 -0.354 -1.825 1.209
C5 1.273 -0.292 1.427
H6 -1.634 1.865 -1.153
H7 0.191 -1.385 -0.633
H8 1.584 -0.905 -1.605
H9 -0.483 1.704 0.183
O10 0.016 -1.322 3.118
N11 1.569 0.018 0.229
C12 0.009 0.546 -1.556
C13 0.222 -1.233 1.927
O14 -1.780 0.102 -0.060
H15 -2.439 0.481 0.523
C16 -1.000 1.160 -0.611
H17 0.669 1.334 -1.921

SMILES: O=C/C=N\CCCO

atom x y z
P1 0.321 -0.808 2.787
H2 -2.771 -0.081 -3.886
C3 2.127 -0.945 3.091
C4 0.355 -0.151 1.147
O5 -0.801 0.417 -3.485
C6 0.264 0.679 -1.392
H7 2.283 -1.212 4.136
H8 -1.049 1.054 3.517
H9 2.538 -1.740 2.472
H10 -1.568 -1.310 -4.335
H11 0.047 1.747 -1.438
H12 -1.701 0.191 -5.278
C13 0.329 0.240 -0.001
H14 2.648 -0.014 2.872
C15 -0.029 0.734 3.722
H16 1.229 0.526 -1.875
C17 -0.804 -0.075 -2.165
H18 0.054 0.519 4.787
C19 -1.763 -0.234 -4.281
H20 -1.785 0.075 -1.701
H21 -0.588 -1.150 -2.155
H22 0.660 1.535 3.458

SMILES: COCCC#CP(C)C

atom x y z
C1 -0.478 0.691 1.419
H2 0.377 0.105 1.769
H3 -0.163 -1.805 0.863
C4 0.611 -2.399 -2.381
O5 -2.507 -0.320 1.247
H6 0.909 -3.208 -3.032
C7 -0.151 -0.318 -0.703
H8 0.533 -3.620 -0.622
H9 1.018 3.784 2.038
C10 0.051 -0.076 -2.058
C11 0.429 -1.116 -2.892
H12 -1.150 2.724 1.472
C13 -0.416 2.094 1.978
H14 -0.086 0.928 -2.434
N15 -1.683 0.040 2.044
H16 0.587 -0.923 -3.944
C17 0.016 -1.593 -0.180
C18 0.404 -2.629 -1.029
H19 -0.673 2.092 3.040
C20 0.956 2.702 1.833
O21 -0.522 0.779 0.037
O22 1.940 2.071 1.539

SMILES: O=CC[C@@H](N=O)Oc1ccccc1

atom x y z
H1 -2.389 -0.940 -0.272
C2 0.187 2.965 4.226
C3 0.219 -2.124 -2.071
C4 -0.723 0.093 -2.058
O5 -0.175 2.006 3.237
C6 -0.717 -0.243 1.439
C7 1.785 -0.143 -4.794
C8 -1.508 -1.574 -0.340
H9 1.266 3.113 4.241
H10 0.937 0.668 4.333
H11 -1.805 -2.617 -0.402
C12 0.317 0.785 3.448
C13 0.096 -0.274 2.654
C14 1.027 -1.787 -3.145
N15 2.456 0.141 -5.695
H16 -1.388 0.820 -1.615
O17 -1.285 0.710 0.965
O18 -0.761 -1.483 0.884
C19 -0.661 -1.192 -1.520
H20 1.707 -2.507 -3.575
H21 0.033 1.436 -3.557
H22 0.547 -1.213 2.930
C23 0.078 0.441 -3.136
H24 -0.304 3.890 3.946
C25 0.955 -0.499 -3.680
H26 0.269 -3.121 -1.655
H27 -0.159 2.650 5.210

SMILES: CO/C=C\C(=O)OCc1ccc(C#N)cc1